Bonds broken and formed, calculated (isolated molecules, 298.15 K, bond dissociation enthalpies in kcal/mol, ±0.7 kcal/mol)

OC(C=CCc1ccccc1)Cc1ccccc1 + ammonia, N → NCC=CC(O)Cc1ccccc1 + benzene, c1ccccc1
Broken: C-C in OC(C=CCc1ccccc1)Cc1ccccc1 90.0, N-H in ammonia, N 107.2
Formed: C-N in NCC=CC(O)Cc1ccccc1 71.2, C-H in benzene, c1ccccc1 112.6
ΔH = 197.2 - 183.8 = 13.4 kcal/mol